# Computed isomers of C6H11NO3 (isolated molecules, 298.15 K, ±0.2 kcal/mol)

{"isomer": "COCC/N=C\\OC(C)=O", "enthalpy_above_the_lowest_of_these_kcal_per_mol": 0.4}
{"isomer": "COCC/N=C/OC(C)=O", "enthalpy_above_the_lowest_of_these_kcal_per_mol": 0.0}